## Computed bonds broken and formed (gas phase, 298.15 K, bond dissociation enthalpies in kcal/mol, from a machine-learned potential, ±0.4 kcal/mol)

Cc1csc(S)n1 + hydrogen ([H][H]) → Sc1nccs1 + methane (C); broken C-C in Cc1csc(S)n1 107.2, H-H in hydrogen ([H][H]) 104.1; formed C-H in Sc1nccs1 114.6, C-H in methane (C) 104.7; ΔH 211.3 - 219.3 = -8.0 kcal/mol